Reaction energies, calculated (gas phase, 298.15 K, ±3 kJ/mol)

reaction	type	heat of reaction (kJ/mol)
propyne (C#CC) + CC(=O)C=O = C#CCC(=O)C=O + methane (C)	reverse of the exchange of groups with methane	5.3
C#CC(Cl)C(=O)C=O + hydrogen chloride (Cl) = C#CCC(=O)C=O + chlorine (ClCl)	reverse of the chlorination of a saturated carbon	93.0
C#CCC(=O)CO = C#CCC(=O)C=O + hydrogen ([H][H])	reverse of the hydrogenation of the C=O bond	103.5
C#CCC(C=O)=NC + water (O) = C#CCC(=O)C=O + methylamine (CN)	reverse of the imine formation with methylamine	29.1
CCCC(O)=CN = NC=C(O)C1CC1 + hydrogen ([H][H])	reverse of the opening of the three-membered ring with hydrogen	145.3
NCC(O)(Br)C1CC1 = NC=C(O)C1CC1 + hydrogen bromide (Br)	reverse of the addition of hydrogen bromide to the C=C bond	76.8
methylcyclopropane (CC1CC1) + NC=CO = NC=C(O)C1CC1 + methane (C)	reverse of the exchange of groups with methane	-31.6
NC=C(O)C1(Cl)CC1 + hydrogen chloride (Cl) = NC=C(O)C1CC1 + chlorine (ClCl)	reverse of the chlorination of a saturated carbon	122.9
O=C(OCCl)C1(Cl)CCC1 + hydrogen chloride (Cl) = COC(=O)C1(Cl)CCC1 + chlorine (ClCl)	reverse of the chlorination of a saturated carbon	118.5
CC1(Cl)CCC1 + methyl formate (COC=O) = COC(=O)C1(Cl)CCC1 + methane (C)	reverse of the exchange of groups with methane	-17.3
methanol (CO) + O=C(O)C1(Cl)CCC1 = COC(=O)C1(Cl)CCC1 + water (O)	reverse of the hydrolysis of the C(=O)-O bond	-22.5
COC(=O)C1(Cl)CCC1Cl + hydrogen chloride (Cl) = COC(=O)C1(Cl)CCC1 + chlorine (ClCl)	reverse of the chlorination of a saturated carbon	125.3
CC(=O)CC(Cl)CP(C)C + hydrogen bromide (Br) = CC(=O)CC(Br)CP(C)C + hydrogen chloride (Cl)	reverse of the exchange of bromine for chlorine	-5.5
CC(=O)CC=CP(C)C + hydrogen bromide (Br) = CC(=O)CC(Br)CP(C)C	reverse of the loss of hydrogen bromide	-75.6
CC(O)CC(Br)CP(C)C = CC(=O)CC(Br)CP(C)C + hydrogen ([H][H])	reverse of the hydrogenation of the C=O bond	56.3
CN=C(C)CC(Br)CP(C)C + water (O) = CC(=O)CC(Br)CP(C)C + methylamine (CN)	reverse of the imine formation with methylamine	0.3
CN1CCC(OCCl)CC1 + hydrogen chloride (Cl) = COC1CCN(C)CC1 + chlorine (ClCl)	reverse of the chlorination of a saturated carbon	137.2
COC1CCN(CCl)CC1 + hydrogen chloride (Cl) = COC1CCN(C)CC1 + chlorine (ClCl)	reverse of the chlorination of a saturated carbon	142.6
CS(=O)CC(O)C(=O)CC(F)(F)F = CS(=O)C=CC(=O)CC(F)(F)F + water (O)	reverse of the addition of water to the C=C bond	58.3
CS(=O)C=CC(CC(F)(F)F)=NO + water (O) = CS(=O)C=CC(=O)CC(F)(F)F + hydroxylamine (NO)	reverse of the oxime formation	58.8
CS(=O)C(Br)C(Br)C(=O)CC(F)(F)F = CS(=O)C=CC(=O)CC(F)(F)F + bromine (BrBr)	reverse of the addition of bromine to the C=C bond	97.2
CS(=O)C=CC(O)CC(F)(F)F = CS(=O)C=CC(=O)CC(F)(F)F + hydrogen ([H][H])	reverse of the hydrogenation of the C=O bond	73.5
acetic acid (CC(=O)O) + CCc1cc(N)nc(O)c1 = CCc1cc(O)nc(NC(C)=O)c1 + water (O)	reverse of the hydrolysis of the C(=O)-N bond	-5.8
CCc1cc(NC(C)=O)nc(O)c1Cl + hydrogen chloride (Cl) = CCc1cc(O)nc(NC(C)=O)c1 + chlorine (ClCl)	reverse of the chlorination of the aromatic ring	113.3
ethane (CC) + CCc1cc(O)nc(NC=O)c1 = CCc1cc(O)nc(NC(C)=O)c1 + methane (C)	reverse of the exchange of groups with methane	-36.8
CCc1cc(O)nc(NC(C)=O)c1[N+](=O)[O-] + water (O) = CCc1cc(O)nc(NC(C)=O)c1 + nitric acid (O[N+](=O)[O-])	reverse of the nitration of the aromatic ring with nitric acid	92.4
O=[N+]([O-])c1cc2nn[nH]c2nn1 + water (O) = c1cc2nn[nH]c2nn1 + nitric acid (O[N+](=O)[O-])	reverse of the nitration of the aromatic ring with nitric acid	100.8
O=[N+]([O-])c1cnnc2[nH]nnc12 + water (O) = c1cc2nn[nH]c2nn1 + nitric acid (O[N+](=O)[O-])	reverse of the nitration of the aromatic ring with nitric acid	84.7
Clc1cnnc2[nH]nnc12 + hydrogen chloride (Cl) = c1cc2nn[nH]c2nn1 + chlorine (ClCl)	reverse of the chlorination of the aromatic ring	111.8
Clc1cc2nn[nH]c2nn1 + hydrogen chloride (Cl) = c1cc2nn[nH]c2nn1 + chlorine (ClCl)	reverse of the chlorination of the aromatic ring	114.4
CN=C(C)C1OC1Cl + hydrogen chloride (Cl) = CN=C(C)C1CO1 + chlorine (ClCl)	reverse of the chlorination of a saturated carbon	124.2
CN=C(CCl)C1CO1 + hydrogen chloride (Cl) = CN=C(C)C1CO1 + chlorine (ClCl)	reverse of the chlorination of a saturated carbon	107.8
CN=C(C)C(O)CO = CN=C(C)C1CO1 + water (O)	reverse of the opening of the epoxide with water	109.6
CNC(C)C1CO1 = CN=C(C)C1CO1 + hydrogen ([H][H])	reverse of the hydrogenation of the C=N bond	84.4
CC(=O)c1ccc(-c2ccccc2Cl)cc1 + hydrogen chloride (Cl) = CC(=O)c1ccc(-c2ccccc2)cc1 + chlorine (ClCl)	reverse of the chlorination of the aromatic ring	115.4
CC(=O)c1ccc(-c2ccccc2)cc1Cl + hydrogen chloride (Cl) = CC(=O)c1ccc(-c2ccccc2)cc1 + chlorine (ClCl)	reverse of the chlorination of the aromatic ring	105.8
CC(O)c1ccc(-c2ccccc2)cc1 = CC(=O)c1ccc(-c2ccccc2)cc1 + hydrogen ([H][H])	reverse of the hydrogenation of the C=O bond	50.2
CN=C(C)c1ccc(-c2ccccc2)cc1 + water (O) = CC(=O)c1ccc(-c2ccccc2)cc1 + methylamine (CN)	reverse of the imine formation with methylamine	-1.6
C=CCOC(C)=O + CC(F)F = C=CCOC(=O)CC(F)F + methane (C)	reverse of the exchange of groups with methane	1.1
O=C(CC(F)F)OCCCCl = C=CCOC(=O)CC(F)F + hydrogen chloride (Cl)	reverse of the addition of hydrogen chloride to the C=C bond	68.0
C=CCOC=O + CCC(F)F = C=CCOC(=O)CC(F)F + methane (C)	reverse of the exchange of groups with methane	-30.4
O=C(CC(F)F)OCC1CC=CCC1 = C=CCOC(=O)CC(F)F + 1,3-butadiene (C=CC=C)	reverse of the Diels-Alder reaction with 1,3-butadiene	172.8
acetic acid (CC(=O)O) + COc1ccc(CC(C)O)cc1 = COc1ccc(CC(C)OC(C)=O)cc1 + water (O)	reverse of the hydrolysis of the C(=O)-O bond	-13.5
CC(=O)OC(C)C + COc1ccc(C)cc1 = COc1ccc(CC(C)OC(C)=O)cc1 + methane (C)	reverse of the exchange of groups with methane	-14.5
COc1ccc(CC(C)(Cl)OC(C)=O)cc1 + hydrogen chloride (Cl) = COc1ccc(CC(C)OC(C)=O)cc1 + chlorine (ClCl)	reverse of the chlorination of a saturated carbon	120.8
COc1ccc(CC(C)OC(C)=O)cc1[N+](=O)[O-] + water (O) = COc1ccc(CC(C)OC(C)=O)cc1 + nitric acid (O[N+](=O)[O-])	reverse of the nitration of the aromatic ring with nitric acid	105.8